Acidities, computed (isolated molecules, 298.15 K, machine-learned potential, ±3 kJ/mol)

**COc1cccc(C(=O)OCC#N)c1**

| ion formed | atom | deprotonation enthalpy (kJ/mol) |
| --- | --- | --- |
| COc1cccc(C(=O)O[CH-]C#N)c1 | C | 1509.1 |

**CC(=O)c1cccc(Cc2ccccc2)n1**

| ion formed | atom | deprotonation enthalpy (kJ/mol) |
| --- | --- | --- |
| [CH2-]C(=O)c1cccc(Cc2ccccc2)n1 | C | 1510.0 |